**Proton affinities (computed, gas phase, 298.15 K, machine-learned potential, ±0.5 kcal/mol)**

Cc1ccc(C(C)C)c(C#N)c1

| ion formed | atom | proton affinity (kcal/mol) |
| --- | --- | --- |
| Cc1ccc(C(C)C)c(C#[NH+])c1 | N | 199.2 |

NC(Cl)C(=O)OCS

| ion formed | atom | proton affinity (kcal/mol) |
| --- | --- | --- |
| [NH3+]C(Cl)C(=O)OCS | N | 203.7 |
| NC(Cl)C(=[OH+])OCS | O | 196.4 |
| NC(Cl)C(=O)OC[SH2+] | S | 181.5 |

Nc1cccnc1F

| ion formed | atom | proton affinity (kcal/mol) |
| --- | --- | --- |
| Nc1ccc[nH+]c1F | N | 216.7 |
| [NH3+]c1cccnc1F | N | 200.3 |

CCCC(=O)OO[N+](=O)[O-]

| ion formed | atom | proton affinity (kcal/mol) |
| --- | --- | --- |
| CCCC(=[OH+])OO[N+](=O)[O-] | O | 185.2 |